Enthalpies of isomers, calculated (isolated molecules, 298.15 K, from a machine-learned potential, ±0.011 eV)

**C14H22ClN3O4**

| isomer | ΔH relative to the lowest isomer listed (eV) |
| --- | --- |
| CC(=O)[C@@]1(CNC2CCCC2)C[C@H](/C=N/O)[C@H]([N+](=O)[O-])[C@H]1Cl | 0.066 |
| CC(=O)[C@@]1(CNC2CCCC2)C[C@@H](/C=N\O)[C@H]([N+](=O)[O-])[C@@H]1Cl | 0.073 |
| CC(=O)[C@@]1(CNC2CCCC2)C[C@@H](/C=N/O)[C@H]([N+](=O)[O-])[C@H]1Cl | 0.000 |
| CC(=O)[C@@]1(CNC2CCCC2)C[C@@H](/C=N\O)[C@@H]([N+](=O)[O-])[C@H]1Cl | 0.134 |

**C12H15Br**

| isomer | ΔH relative to the lowest isomer listed (eV) |
| --- | --- |
| CC(C)C/C=C/c1cccc(Br)c1 | 0.000 |
| CC(C)C/C=C\c1cccc(Br)c1 | 0.087 |

**C6H12BrN**

| isomer | ΔH relative to the lowest isomer listed (eV) |
| --- | --- |
| NC[C@@H]1CCC[C@H]1Br | 0.041 |
| NC[C@@H]1CCC[C@@H]1Br | 0.000 |

**C18H22N2O4**

| isomer | ΔH relative to the lowest isomer listed (eV) |
| --- | --- |
| CC(=O)Nc1c(C(=O)O)cc2c(c1C)CC[C@@H]2/N=C/[C@H]1CCOC1 | 0.000 |
| CC(=O)Nc1c(C(=O)O)cc2c(c1C)CC[C@@H]2/N=C\[C@H]1CCOC1 | 0.161 |
| CC(=O)Nc1c(C(=O)O)cc2c(c1C)CC[C@@H]2/N=C\[C@@H]1CCOC1 | 0.137 |
| CC(=O)Nc1c(C(=O)O)cc2c(c1C)CC[C@@H]2/N=C/[C@@H]1CCOC1 | 0.001 |

**C6H7NO2**

| isomer | ΔH relative to the lowest isomer listed (eV) |
| --- | --- |
| C=C[C@@H](N=C=O)[C@@H]1CO1 | 0.000 |
| C=C[C@@H](N=C=O)[C@H]1CO1 | 0.011 |

**C14H15NO**

| isomer | ΔH relative to the lowest isomer listed (eV) |
| --- | --- |
| N#Cc1ccc([C@H]2CC[C@H](C=O)CC2)cc1 | 0.000 |
| N#Cc1ccc([C@H]2CC[C@@H](C=O)CC2)cc1 | 0.003 |